**Enthalpies of isomers, computed (isolated molecules, 298.15 K)**

C9H20O2 (±0.5 kcal/mol)

isomer: ΔH relative to the lowest isomer listed (kcal/mol)
CC(C)CC(O)(O)C(C)(C)C: 0.0
CC(C)C[C@H](O)[C@@H](O)C(C)C: 8.2
CCC[C@](O)(OC)C(C)(C)C: 14.8

C14H27N2OP (±0.8 kcal/mol)

CP(C)[C@H]1CCCCC[C@H]1NC(=O)N1CCCC1: 0.0
CP(C)[C@H]1C[C@H](/C=N\O)[C@@H]2CCCCCC[C@H]2N1: 54.7
CP(C)[C@H]1CNC[C@H]2CCCCCC[C@@]21/C=N/O: 61.3

C7H13N3O4S (±0.2 kcal/mol)

O=[N+]([O-])[C@H]1NC[C@@H](CO/C=N/O)CCS1: 0.0
O=[N+]([O-])[C@H]1NC[C@H](CO/C=N/O)CCS1: 0.7
O=[N+]([O-])[C@H]1NC[C@H](CO/C=N\O)CCS1: 2.1
O=[N+]([O-])[C@H]1NC[C@@H](CO/C=N\O)CCS1: 2.2

C11H12OS (±0.2 kcal/mol)

OC[C@@H]1C=C[C@H](c2cccs2)C=C1: 0.0
OC[C@@H]1C=C[C@@H](c2cccs2)C=C1: 0.6

C10H11BrO (±0.2 kcal/mol)

Br[C@H]1C[C@H](c2ccccc2)CO1: 0.0
Br[C@H]1C[C@@H](c2ccccc2)CO1: 0.3

C16H29FNO3PS (±0.3 kcal/mol)

CCO[C@H]1[C@H](C(=O)N[C@@H]2COC[C@H]2P(C)C)[C@H](SC)CC[C@@H]1F: 0.0
CCO[C@H]1[C@H](C(=O)N[C@H]2COC[C@H]2P(C)C)[C@@H](SC)CC[C@@H]1F: 2.8
CCO[C@H]1[C@H](C(=O)N[C@H]2COC[C@H]2P(C)C)[C@H](SC)CC[C@H]1F: 3.4
CCO[C@H]1[C@H](C(=O)N[C@H]2COC[C@H]2P(C)C)[C@H](SC)CC[C@@H]1F: 3.6

C13H26N4O (±0.3 kcal/mol)

NCCC(=O)N[C@H]1CN[C@H]2CCCNCC[C@@H]2C1: 0.0
NCCC(=O)N[C@H]1CN[C@@H]2CCCNCC[C@H]2C1: 3.6
NCCC(=O)N[C@H]1CN[C@@H]2CCCNCC[C@@H]2C1: 5.0
NCCC(=O)N[C@H]1CN[C@H]2CCCNCC[C@H]2C1: 7.2

C16H20 (±0.3 kcal/mol)

CC#C[C@@H]1CC[C@@H](Cc2ccccc2)CC1: 0.0
CC#C[C@@H]1CC[C@H](Cc2ccccc2)CC1: 0.1